Computed enthalpies of homolysis (isolated molecules, 298.15 K, machine-learned potential, ±0.6 kcal/mol)

O=Cc1ccc2cccc(C=O)c2c1:

bond	radicals formed	enthalpy of homolysis (kcal/mol)
C-H	O=Cc1[c]cc2cccc(C=O)c2c1 + [H] (hydrogen atom)	115.1
C-H	O=Cc1ccc2cc[c]c(C=O)c2c1 + [H] (hydrogen atom)	113.4
C-H	O=Cc1ccc2c[c]cc(C=O)c2c1 + [H] (hydrogen atom)	113.4
C-H	O=Cc1ccc2[c]ccc(C=O)c2c1 + [H] (hydrogen atom)	113.3
C-H	O=Cc1[c]c2c(C=O)cccc2cc1 + [H] (hydrogen atom)	113.2
C-H	O=Cc1c[c]c2cccc(C=O)c2c1 + [H] (hydrogen atom)	113.1
C-C	[CH]=O (formyl radical) + O=Cc1cccc2cc[c]cc12	99.4
C-C	O=Cc1ccc2ccc[c]c2c1 + [CH]=O (formyl radical)	98.3
C-H	O=[C]c1ccc2cccc(C=O)c2c1 + [H] (hydrogen atom)	91.7
C-H	O=[C]c1cccc2ccc(C=O)cc12 + [H] (hydrogen atom)	90.5

CN(C)c1cccc(NC(=O)CCO)c1:

bond	radicals formed	enthalpy of homolysis (kcal/mol)
C-H	CN(C)c1cc[c]c(NC(=O)CCO)c1 + [H] (hydrogen atom)	114.3
C-H	CN(C)c1c[c]cc(NC(=O)CCO)c1 + [H] (hydrogen atom)	112.5
C-H	CN(C)c1[c]ccc(NC(=O)CCO)c1 + [H] (hydrogen atom)	112.1
C-N	CN(C)c1c[c]ccc1 + [NH]C(=O)CCO	111.7
C-H	CN(C)c1[c]c(NC(=O)CCO)ccc1 + [H] (hydrogen atom)	111.4
O-H	CN(C)c1cccc(NC(=O)CC[O])c1 + [H] (hydrogen atom)	107.7
C-O	[CH2]CC(=O)Nc1cccc(N(C)C)c1 + [OH] (hydroxyl radical)	96.5
N-H	CN(C)c1cccc([N]C(=O)CCO)c1 + [H] (hydrogen atom)	96.3
C-H	CN(C)c1cccc(NC(=O)[CH]CO)c1 + [H] (hydrogen atom)	95.5
C-N	C[N]C + O=C(CCO)Nc1c[c]ccc1	95.5
C-H	CN(C)c1cccc(NC(=O)C[CH]O)c1 + [H] (hydrogen atom)	94.1
C-H	[CH2]N(C)c1cccc(NC(=O)CCO)c1 + [H] (hydrogen atom)	90.1
C-C	CN(C)c1cccc(N[C]=O)c1 + [CH2]CO	90.0
C-N	CN(C)c1cccc([NH])c1 + O=[C]CCO	85.6
C-C	[CH2]C(=O)Nc1cccc(N(C)C)c1 + [CH2]O	85.4
C-N	[CH3] (methyl radical) + C[N]c1cccc(NC(=O)CCO)c1	70.6